**Calculated conformers (gas phase, atoms numbered as in the SMILES, hydrogens last, ±0.4 kJ/mol)**

CCC(=O)SCCC#N:

conformer	shape	energy above the lowest (kJ/mol)
1	C1-C2-C3-O4 -31°; C2-C3-S5-C6 177°; C3-S5-C6-C7 -77°; S5-C6-C7-C8 -63°	0.0
2	C1-C2-C3-O4 1°; C2-C3-S5-C6 -179°; C3-S5-C6-C7 -78°; S5-C6-C7-C8 -64°	0.1
3	C1-C2-C3-O4 -23°; C2-C3-S5-C6 176°; C3-S5-C6-C7 78°; S5-C6-C7-C8 176°	0.1
4	C1-C2-C3-O4 -3°; C2-C3-S5-C6 179°; C3-S5-C6-C7 78°; S5-C6-C7-C8 177°	0.2
5	C1-C2-C3-O4 -77°; C2-C3-S5-C6 -175°; C3-S5-C6-C7 75°; S5-C6-C7-C8 62°	0.3

CCC(=O)SCF:

conformer	shape	energy above the lowest (kJ/mol)
1	C1-C2-C3-O4 13°; C2-C3-S5-C6 -175°; C3-S5-C6-F7 91°	0.0
2	C1-C2-C3-O4 -27°; C2-C3-S5-C6 175°; C3-S5-C6-F7 -91°	0.3
3	C1-C2-C3-O4 -83°; C2-C3-S5-C6 -173°; C3-S5-C6-F7 89°	1.5
4	C1-C2-C3-O4 -1°; C2-C3-S5-C6 179°; C3-S5-C6-F7 -178°	12.5
5	C1-C2-C3-O4 -5°; C2-C3-S5-C6 -1°; C3-S5-C6-F7 -75°	13.5

CCC(=O)SCO:

conformer	shape	energy above the lowest (kJ/mol)
1	C1-C2-C3-O4 15°; C2-C3-S5-C6 -175°; C3-S5-C6-O7 -67°; S5-C6-O7-H15 70°; hydrogen bond O7-H···O4 2.12 Å	0.0
2	C1-C2-C3-O4 3°; C2-C3-S5-C6 177°; C3-S5-C6-O7 67°; S5-C6-O7-H15 -71°; hydrogen bond O7-H···O4 2.14 Å	0.3
3	C1-C2-C3-O4 -64°; C2-C3-S5-C6 -180°; C3-S5-C6-O7 65°; S5-C6-O7-H15 -70°; hydrogen bond O7-H···O4 2.11 Å	0.8
4	C1-C2-C3-O4 -55°; C2-C3-S5-C6 -178°; C3-S5-C6-O7 -66°; S5-C6-O7-H15 70°; hydrogen bond O7-H···O4 2.13 Å	0.8